# Conformers (calculated, isolated molecules, atoms numbered as in the SMILES, hydrogens last, machine-learned potential, ±0.1 kcal/mol)

## COc1ccc(SC)nn1

{"conformer": "1", "shape": "C1-O2-C3-C4 180°; C5-C6-S7-C8 180°", "relative_energy_kcal_per_mol": 0.00}
{"conformer": "2", "shape": "C1-O2-C3-C4 0°; C5-C6-S7-C8 -180°", "relative_energy_kcal_per_mol": 5.57}

18
COc1ccc(SC)nn1 conformer 1, 0.00 kcal/mol
C -2.668 1.466 -1.527
O -1.333 1.310 -2.011
C -0.478 0.686 -1.185
C 0.842 0.519 -1.658
C 1.711 -0.118 -0.828
C 1.216 -0.548 0.427
S 2.331 -1.370 1.504
C 1.257 -1.692 2.908
N -0.028 -0.359 0.813
N -0.894 0.272 -0.013
H -3.114 0.497 -1.317
H -3.201 1.971 -2.325
H -2.678 2.062 -0.618
H 1.117 0.886 -2.635
H 2.741 -0.296 -1.101
H 0.888 -0.759 3.323
H 1.875 -2.212 3.636
H 0.419 -2.313 2.609

18
COc1ccc(SC)nn1 conformer 2, 5.57 kcal/mol
C 2.746 1.586 1.641
O 2.298 0.285 1.308
C 1.128 0.188 0.646
C 0.347 1.296 0.271
C -0.817 1.032 -0.400
C -1.131 -0.312 -0.658
S -2.615 -0.668 -1.523
C -2.546 -2.463 -1.579
N -0.351 -1.312 -0.275
N 0.785 -1.059 0.382
H 2.908 2.191 0.748
H 3.689 1.449 2.158
H 2.041 2.091 2.303
H 0.641 2.309 0.496
H -1.476 1.825 -0.724
H -1.661 -2.793 -2.111
H -3.444 -2.772 -2.109
H -2.541 -2.874 -0.574

## CS(=O)(=O)c1ccc(Br)nn1

{"conformer": "1", "shape": "C1-S2-C5-C6 -169°", "relative_energy_kcal_per_mol": 0.00}
{"conformer": "2", "shape": "C1-S2-C5-C6 0°", "relative_energy_kcal_per_mol": 6.98}

16
CS(=O)(=O)c1ccc(Br)nn1 conformer 1, 0.00 kcal/mol
C 0.357 -2.540 -0.786
S -0.703 -1.179 -1.123
O -2.024 -1.479 -0.655
O -0.508 -0.754 -2.476
C -0.089 0.125 -0.073
C -0.872 1.276 0.068
C -0.351 2.265 0.860
C 0.898 2.005 1.441
Br 1.677 3.311 2.545
N 1.592 0.897 1.283
N 1.082 -0.065 0.499
H 1.374 -2.280 -1.058
H -0.027 -3.341 -1.413
H 0.283 -2.800 0.265
H -1.831 1.359 -0.421
H -0.861 3.198 1.043

16
CS(=O)(=O)c1ccc(Br)nn1 conformer 2, 6.98 kcal/mol
C 2.155 -0.012 -1.264
S 1.421 -1.217 -0.201
O 1.091 -2.357 -0.995
O 2.245 -1.337 0.959
C -0.121 -0.456 0.312
C -0.551 0.804 -0.104
C -1.762 1.232 0.388
C -2.426 0.358 1.249
Br -4.087 0.858 1.968
N -1.974 -0.830 1.613
N -0.801 -1.241 1.134
H 2.360 0.900 -0.710
H 3.089 -0.472 -1.578
H 1.520 0.162 -2.128
H 0.029 1.418 -0.775
H -2.187 2.189 0.131